Calculated bond dissociation enthalpy by substituent (isolated molecules, 298.15 K, machine-learned potential, ±0.5 kcal/mol)

substituent: molecule, product, bond dissociation enthalpy (kcal/mol)
trifluoromethyl: FC(F)(F)C1CCC1, FC(F)(F)[C]1CCC1 + [H], 101.6
trimethylsilyl: C[Si](C)(C)C1CCC1, C[Si](C)(C)[C]1CCC1 + [H], 95.2
hydroxy: OC1CCC1, O[C]1CCC1 + [H], 95.8
propargyl: C#CCC1CCC1, C#CC[C]1CCC1 + [H], 99.5
2-thienyl: c1csc(C2CCC2)c1, c1csc([C]2CCC2)c1 + [H], 84.5
4-pyridyl: c1cc(C2CCC2)ccn1, c1cc([C]2CCC2)ccn1 + [H], 86.5
bromo: BrC1CCC1, Br[C]1CCC1 + [H], 98.2
methyl: CC1CCC1, C[C]1CCC1 + [H], 98.1